## Bonds broken and formed, computed (isolated molecules, 298.15 K, bond dissociation enthalpies in kcal/mol, from a machine-learned potential, ±0.5 kcal/mol)

CCC1COC1C(C)=O + F → CC(=O)F + CCC1COC1: ΔH 0.3 kcal/mol
  broken: C-C in CCC1COC1C(C)=O 80.8, F-H in F 136.3
  formed: C-F in CC(=O)F 121.7, C-H in CCC1COC1 95.1

CCC1COCS1 + Cl → CCCl + C1CSCO1: ΔH 8.1 kcal/mol
  broken: C-C in CCC1COCS1 82.3, Cl-H in Cl 103.0
  formed: C-Cl in CCCl 84.7, C-H in C1CSCO1 92.5